Distorted molecules: calculated forces (eV/Å, ±0.009) and positions (Å); atoms in the order of the SMILES, hydrogens last

# Nc1ccc(/C=C\OCc2cccs2)cc1

Energy above the relaxed shape: 1.12 eV

atom	Fx (eV/Å)	Fy (eV/Å)	Fz (eV/Å)	x (Å)	y (Å)	z (Å)
N1	0.17	0.31	-2.40	3.71	2.02	3.66
C2	-2.93	-6.11	13.21	3.03	1.70	2.37
C3	2.39	4.34	-7.75	3.27	2.22	1.28
C4	-0.88	-0.66	-1.16	2.60	1.78	0.15
C5	0.61	0.76	-0.53	1.65	0.76	0.19
C6	0.03	0.03	-0.04	0.99	0.37	-1.05
C7	-0.02	-0.02	0.04	0.07	-0.57	-1.27
O8	-0.01	-0.02	-0.01	-0.44	-1.37	-0.29
C9	-0.01	0.01	-0.03	-1.39	-2.33	-0.74
C10	-0.02	0.01	0.01	-2.64	-1.71	-1.26
C11	0.00	0.00	-0.01	-3.20	-1.86	-2.50
C12	-0.02	0.01	0.01	-4.41	-1.13	-2.66
C13	0.05	-0.03	-0.01	-4.74	-0.44	-1.54
S14	0.00	-0.01	-0.01	-3.60	-0.66	-0.29
C15	0.02	-0.26	1.23	1.38	0.19	1.44
C16	0.66	1.23	-2.28	2.05	0.61	2.58
H17	0.12	0.12	0.28	4.07	2.96	3.63
H18	-0.41	-0.04	-0.40	3.21	1.85	4.52
H19	0.01	0.06	-0.17	4.01	3.00	1.21
H20	-0.03	-0.03	-0.01	2.83	2.25	-0.80
H21	0.00	0.00	0.01	1.29	0.91	-1.94
H22	0.00	0.00	0.00	-0.33	-0.74	-2.26
H23	0.00	-0.02	0.02	-1.59	-2.95	0.13
H24	0.00	0.00	0.00	-0.95	-2.95	-1.53
H25	0.00	0.00	0.00	-2.75	-2.47	-3.27
H26	0.01	0.00	0.00	-5.00	-1.12	-3.57
H27	-0.02	0.02	0.00	-5.59	0.21	-1.38
H28	-0.03	-0.03	-0.04	0.65	-0.60	1.52
H29	0.30	0.30	0.03	1.83	0.15	3.53

Bond to hydrogen, length, relaxed length, force on H away from its neighbour:
N1–H17 1.01 1.01 0.15
N1–H18 1.01 1.01 -0.13
C3–H19 1.08 1.08 0.06
C4–H20 1.08 1.08 -0.01
C6–H21 1.08 1.08 -0.01
C7–H22 1.08 1.08 0.00
C9–H23 1.09 1.09 0.03
C9–H24 1.10 1.10 0.00
C11–H25 1.08 1.08 0.00
C12–H26 1.08 1.08 -0.01
C13–H27 1.08 1.08 0.03
C15–H28 1.08 1.08 0.04
C16–H29 1.08 1.08 -0.16

# C(=C/[C@@H]1C[C@H]1[C@H]1CO1)/c1ccco1

Energy above the relaxed shape: 6.79 eV

atom	Fx (eV/Å)	Fy (eV/Å)	Fz (eV/Å)	x (Å)	y (Å)	z (Å)
C1	7.22	-6.18	0.84	-2.24	-0.21	-0.31
C2	-8.93	2.84	-3.23	-1.34	0.73	-0.03
C3	7.60	-3.03	3.35	-0.10	0.85	0.33
C4	7.60	-6.14	-0.08	0.28	1.94	1.30
C5	-2.06	3.05	-5.16	0.88	1.91	0.00
C6	-1.05	1.11	-5.49	2.31	1.64	-0.34
C7	4.76	2.49	-3.91	3.35	2.19	0.51
O8	0.70	-4.75	5.63	3.06	0.87	0.39
C9	-10.88	5.85	-3.20	-1.74	-1.74	-0.46
C10	-6.18	2.33	0.38	-2.44	-2.81	-0.95
C11	-9.71	-6.05	-4.24	-1.65	-3.90	-0.58
C12	9.39	2.51	2.83	-0.61	-3.43	-0.17
O13	9.73	-2.43	3.51	-0.64	-2.05	-0.15
H14	-5.26	1.18	-1.69	-3.14	-0.07	-0.62
H15	0.61	0.28	0.54	-1.90	1.66	-0.25
H16	0.19	1.01	0.13	0.35	-0.15	0.52
H17	-6.28	6.31	2.37	-0.33	2.56	1.60
H18	-0.82	-0.48	-0.18	1.06	1.73	2.07
H19	1.96	-1.87	1.78	0.31	2.70	-0.77
H20	-2.01	2.02	2.03	2.69	1.28	-1.46
H21	-0.66	-0.86	0.83	3.26	2.94	1.29
H22	-2.15	0.44	1.53	4.38	2.33	-0.09
H23	3.88	-0.86	0.36	-3.69	-2.67	-1.14
H24	1.00	1.36	0.26	-1.99	-4.96	-0.74
H25	1.35	-0.16	0.80	0.33	-3.89	-0.19

Bond to hydrogen, length, relaxed length, force on H away from its neighbour:
C1–H14 0.96 1.09 5.64
C2–H15 1.11 1.08 -0.18
C3–H16 1.11 1.08 -0.81
C4–H17 0.92 1.08 9.19
C4–H18 1.12 1.09 -0.61
C5–H19 1.24 1.08 -3.19
C6–H20 1.24 1.08 -3.05
C7–H21 1.09 1.09 0.06
C7–H22 1.20 1.09 -2.56
C10–H23 1.27 1.08 -3.96
C11–H24 1.12 1.07 -1.62
C12–H25 1.05 1.08 1.27

# COC(=O)/C=C(/C)C(N)=O

Energy above the relaxed shape: 0.85 eV

atom	Fx (eV/Å)	Fy (eV/Å)	Fz (eV/Å)	x (Å)	y (Å)	z (Å)
C1	1.20	-0.71	0.43	-3.33	0.61	-0.94
O2	-8.27	8.33	-3.89	-1.86	0.90	-0.81
C3	5.38	-5.98	2.73	-1.12	0.06	-0.43
O4	0.15	-1.78	0.58	-1.51	-1.05	-0.14
C5	0.80	-0.32	0.25	0.25	0.59	-0.42
C6	-0.01	0.07	-0.05	1.37	0.16	0.20
C7	0.04	-0.03	0.03	2.63	0.95	0.04
C8	-0.02	-0.03	0.00	1.55	-1.01	1.15
N9	0.06	0.02	0.02	0.73	-2.07	1.04
O10	0.00	0.00	0.00	2.47	-0.96	1.95
H11	0.63	0.28	0.00	-3.87	1.50	-1.27
H12	0.05	0.02	-0.06	-3.69	0.29	0.03
H13	0.06	0.05	0.05	-3.45	-0.20	-1.66
H14	0.03	0.00	-0.01	0.34	1.51	-0.99
H15	-0.01	0.01	0.00	3.43	0.30	-0.32
H16	0.00	0.01	0.00	2.96	1.33	1.00
H17	0.00	0.01	0.00	2.49	1.77	-0.66
H18	0.02	-0.01	0.02	0.85	-2.78	1.74
H19	-0.11	0.07	-0.06	-0.14	-1.99	0.54

Bond to hydrogen, length, relaxed length, force on H away from its neighbour:
C1–H11 1.09 1.09 -0.08
C1–H12 1.08 1.08 -0.08
C1–H13 1.09 1.09 -0.08
C5–H14 1.09 1.09 0.01
C7–H15 1.09 1.09 -0.01
C7–H16 1.08 1.08 0.00
C7–H17 1.09 1.09 0.01
N9–H18 1.00 1.00 0.02
N9–H19 1.01 1.01 0.13

# O=C(COO)CC(F)(F)F

Energy above the relaxed shape: 4.11 eV

atom	Fx (eV/Å)	Fy (eV/Å)	Fz (eV/Å)	x (Å)	y (Å)	z (Å)
O1	7.39	-6.55	-2.98	1.53	-1.10	-0.33
C2	-7.36	8.24	6.81	0.58	-0.52	-0.28
C3	-2.45	-3.89	-1.32	-0.84	-0.56	-0.66
O4	-0.69	1.70	-1.93	-1.00	-1.59	-1.67
O5	3.49	-0.57	1.16	-0.83	-2.88	-1.18
C6	0.38	0.14	1.39	0.72	0.58	1.01
C7	-6.39	-11.34	-13.87	0.26	2.02	0.88
F8	1.01	0.52	0.58	0.61	2.40	-0.43
F9	3.71	10.17	10.06	0.67	2.74	1.63
F10	1.71	0.56	2.48	-1.20	1.99	0.54
H11	0.18	0.87	0.01	-1.19	0.29	-1.20
H12	2.54	1.15	-0.29	-1.71	-0.88	0.08
H13	-2.74	-0.64	0.00	0.21	-2.88	-1.14
H14	-0.86	-0.40	-0.64	1.82	0.70	1.24
H15	0.07	0.03	-1.47	0.33	0.20	2.01

Bond to hydrogen, length, relaxed length, force on H away from its neighbour:
C3–H11 1.07 1.09 0.63
C3–H12 1.19 1.09 -2.35
O5–H13 1.04 0.97 -2.74
C6–H14 1.13 1.08 -1.01
C6–H15 1.14 1.09 -1.33

# COC(=O)C/C(=N\O)c1ccc(OC)cc1

Energy above the relaxed shape: 7.74 eV

atom	Fx (eV/Å)	Fy (eV/Å)	Fz (eV/Å)	x (Å)	y (Å)	z (Å)
C1	-9.70	-6.45	15.25	-0.03	-3.52	1.00
O2	10.98	11.49	-12.48	0.52	-2.86	0.23
C3	-1.83	-2.94	10.11	1.57	-1.92	0.66
O4	-1.11	-0.20	-6.68	1.77	-1.88	1.98
C5	-3.67	0.25	-3.62	2.34	-1.18	-0.24
C6	1.84	3.00	7.81	1.30	-0.71	-1.42
N7	-1.98	0.64	-6.48	1.59	-0.83	-2.58
O8	2.55	-0.46	5.70	2.56	-1.63	-3.03
C9	5.07	-4.16	2.34	0.29	0.43	-0.91
C10	-6.18	4.54	2.33	-0.64	0.70	-1.75
C11	5.89	-3.48	0.10	-1.76	1.55	-1.27
C12	-8.18	5.62	-1.42	-1.58	1.99	-0.01
O13	1.37	-2.84	-4.58	-2.65	3.03	0.37
C14	-1.95	-5.18	2.49	-2.63	3.60	1.58
C15	4.38	-1.95	2.26	-0.65	1.74	0.84
C16	2.63	-1.54	0.04	0.33	0.90	0.42
H17	1.05	-1.08	-1.55	-0.62	-2.85	1.88
H18	-1.17	-0.82	-1.67	-0.85	-4.09	0.71
H19	1.51	-0.58	0.20	0.45	-4.17	1.70
H20	0.49	1.37	0.92	2.94	-0.42	0.16
H21	1.98	-1.88	-1.52	2.94	-1.85	-0.73
H22	-1.23	-0.34	-4.41	2.45	-1.83	-3.89
H23	-0.16	-1.60	-4.30	-0.60	0.32	-2.66
H24	-3.30	1.57	-2.36	-2.37	1.88	-1.97
H25	0.22	1.18	-0.03	-2.64	2.71	2.31
H26	-0.77	1.47	0.02	-3.58	4.00	1.77
H27	3.12	2.96	0.97	-1.78	4.08	1.75
H28	-0.39	0.99	1.79	-0.52	2.14	1.78
H29	-1.47	0.42	-1.23	1.19	0.62	1.14

Bond to hydrogen, length, relaxed length, force on H away from its neighbour:
C1–H17 1.25 1.09 -2.16
C1–H18 1.04 1.08 1.84
C1–H19 1.07 1.09 1.16
C5–H20 1.05 1.09 1.63
C5–H21 1.02 1.08 3.12
O8–H22 0.89 0.96 4.49
C10–H23 0.99 1.08 4.57
C11–H24 0.99 1.08 4.25
C14–H25 1.15 1.10 -0.93
C14–H26 1.05 1.09 1.26
C14–H27 0.99 1.09 4.28
C15–H28 1.03 1.08 1.97
C16–H29 1.16 1.08 -1.96

# N#CC[C@@H]1O[C@H]1Oc1ccccc1

Energy above the relaxed shape: 0.29 eV

atom	Fx (eV/Å)	Fy (eV/Å)	Fz (eV/Å)	x (Å)	y (Å)	z (Å)
N1	0.00	0.01	-0.01	-1.25	-5.00	-1.31
C2	0.00	-0.01	0.01	-1.30	-3.94	-1.76
C3	-0.01	-0.01	0.01	-1.37	-2.58	-2.29
C4	-0.01	0.03	0.00	-1.55	-1.57	-1.18
O5	0.01	-0.03	0.02	-1.35	-0.20	-1.58
C6	0.02	0.00	-0.02	-0.44	-0.80	-0.67
O7	0.01	0.02	-0.03	-0.50	-0.38	0.64
C8	0.16	0.25	0.02	0.26	0.73	0.95
C9	-0.01	-0.03	0.03	0.57	0.89	2.30
C10	-0.04	0.02	-0.31	1.31	1.99	2.69
C11	0.10	0.56	-1.62	1.75	2.92	1.75
C12	-2.14	-4.64	4.76	1.46	2.80	0.35
C13	0.84	1.42	-0.38	0.67	1.65	0.00
H14	0.01	0.00	-0.01	-0.47	-2.36	-2.85
H15	0.00	0.00	0.00	-2.22	-2.51	-2.98
H16	0.01	0.00	-0.01	-2.40	-1.72	-0.52
H17	-0.02	0.00	0.00	0.57	-0.92	-1.05
H18	0.00	0.01	0.00	0.22	0.16	3.01
H19	0.02	0.03	-0.04	1.55	2.12	3.74
H20	0.02	0.00	0.16	2.33	3.78	2.06
H21	1.14	2.51	-2.56	1.76	3.46	-0.32
H22	-0.09	-0.14	-0.02	0.40	1.54	-1.04

Bond to hydrogen, length, relaxed length, force on H away from its neighbour:
C3–H14 1.08 1.08 0.01
C3–H15 1.10 1.10 0.00
C4–H16 1.09 1.09 -0.01
C6–H17 1.09 1.09 -0.02
C9–H18 1.08 1.08 -0.01
C10–H19 1.08 1.08 -0.03
C11–H20 1.08 1.08 0.06
C12–H21 0.99 1.08 3.76
C13–H22 1.08 1.08 0.06

# COc1ccc([C@@H]2C(=O)N[C@H]2Br)cc1

Energy above the relaxed shape: 0.24 eV

atom	Fx (eV/Å)	Fy (eV/Å)	Fz (eV/Å)	x (Å)	y (Å)	z (Å)
C1	-0.33	-0.30	-1.65	3.28	-2.62	0.58
O2	0.99	-0.83	0.15	3.07	-1.56	-0.37
C3	-1.55	0.73	0.61	1.95	-0.86	-0.26
C4	1.43	0.14	-1.21	0.94	-1.08	0.73
C5	-0.11	0.36	0.17	-0.17	-0.26	0.77
C6	0.22	0.75	-0.94	-0.31	0.78	-0.13
C7	-0.65	-1.95	0.87	-1.52	1.67	-0.17
C8	0.71	0.93	1.65	-2.43	1.60	1.10
O9	-0.17	-0.54	-1.95	-2.31	1.88	2.29
N10	-1.91	-0.41	0.26	-3.44	1.08	0.37
C11	0.25	0.36	0.25	-2.78	1.06	-0.89
Br12	0.10	-0.10	0.11	-3.60	2.22	-2.25
C13	-0.08	-0.67	0.27	0.69	1.01	-1.11
C14	-0.94	-0.35	1.11	1.81	0.20	-1.19
H15	-0.04	-0.05	-0.04	4.24	-3.05	0.32
H16	0.02	0.56	1.42	3.31	-2.24	1.55
H17	0.17	-0.01	0.06	2.48	-3.36	0.48
H18	0.02	-0.33	0.24	1.07	-1.84	1.47
H19	-0.13	0.02	-0.10	-0.88	-0.40	1.57
H20	0.41	1.34	-0.48	-1.34	2.65	-0.46
H21	1.08	0.10	-0.27	-4.44	0.92	0.62
H22	0.08	-0.03	-0.14	-2.68	0.09	-1.35
H23	0.08	0.07	0.10	0.54	1.80	-1.84
H24	0.36	0.20	-0.49	2.60	0.32	-1.90

Bond to hydrogen, length, relaxed length, force on H away from its neighbour:
C1–H15 1.08 1.08 -0.01
C1–H16 1.04 1.10 1.53
C1–H17 1.09 1.09 -0.12
C4–H18 1.07 1.08 0.40
C5–H19 1.08 1.08 0.01
C7–H20 1.04 1.09 1.47
N10–H21 1.04 1.00 -1.12
C11–H22 1.08 1.08 0.09
C13–H23 1.09 1.09 -0.03
C14–H24 1.07 1.08 0.61

# C=CNC(=O)Nc1ccc(C(F)(F)F)cc1

Energy above the relaxed shape: 1.06 eV

atom	Fx (eV/Å)	Fy (eV/Å)	Fz (eV/Å)	x (Å)	y (Å)	z (Å)
C1	0.01	-0.01	0.01	-4.54	-2.16	2.45
C2	0.00	0.01	-0.01	-3.85	-1.36	1.64
N3	0.01	-0.02	0.02	-2.46	-1.38	1.52
C4	-0.01	-0.03	0.02	-1.80	-0.52	0.66
O5	0.00	0.03	-0.02	-2.38	0.28	-0.04
N6	-0.02	0.03	-0.03	-0.43	-0.69	0.69
C7	0.07	-0.03	0.02	0.53	0.00	-0.05
C8	0.03	-0.01	0.00	1.86	-0.37	0.15
C9	-0.10	-0.05	0.05	2.88	0.25	-0.54
C10	-0.05	0.29	-0.28	2.58	1.26	-1.45
C11	0.00	0.05	-0.07	3.69	1.97	-2.17
F12	0.08	-0.02	0.03	3.29	2.44	-3.36
F13	0.00	0.00	0.01	4.74	1.17	-2.38
F14	-0.01	-0.01	-0.01	4.14	3.02	-1.47
C15	-0.97	2.98	-2.68	1.26	1.63	-1.66
C16	-0.12	0.27	-0.25	0.23	1.01	-0.96
H17	0.00	0.00	-0.01	-4.05	-2.88	3.09
H18	-0.01	0.00	0.00	-5.61	-2.09	2.49
H19	0.00	0.01	-0.01	-4.32	-0.63	0.99
H20	-0.01	0.01	0.00	-1.95	-2.02	2.09
H21	0.02	-0.01	0.01	-0.07	-1.40	1.31
H22	0.00	0.01	0.00	2.10	-1.16	0.86
H23	0.00	0.02	-0.02	3.91	-0.05	-0.38
H24	1.07	-3.49	3.19	0.95	2.64	-2.58
H25	-0.01	-0.01	0.02	-0.79	1.29	-1.13

Bond to hydrogen, length, relaxed length, force on H away from its neighbour:
C1–H17 1.08 1.08 -0.01
C1–H18 1.07 1.07 0.01
C2–H19 1.08 1.08 0.01
N3–H20 1.00 1.00 -0.01
N6–H21 1.01 1.01 0.02
C8–H22 1.09 1.09 -0.01
C9–H23 1.08 1.08 -0.01
C15–H24 1.40 1.08 -4.85
C16–H25 1.07 1.07 0.00